**Acidities of OCCC=CCOO (calculated, isolated molecules, 298.15 K, ±0.5 kcal/mol)**

ion formed: atom; deprotonation enthalpy (kcal/mol)
[O-]OCC=CCCO: O; 352.2
[O-]CCC=CCOO: O; 353.7